Conformers, calculated (gas phase, atoms numbered as in the SMILES, hydrogens last, ±0.4 kJ/mol)

C=C(C=O)CO/C=C/c1ccc(N)cc1:

conformer: shape | relative energy (kJ/mol)
1: C1-C2-C3-O4 -180°; C1-C2-C5-O6 1°; C2-C5-O6-C7 178°; C5-O6-C7-C8 1°; C7-C8-C9-C10 22° | 0.00
2: C1-C2-C3-O4 180°; C1-C2-C5-O6 -3°; C2-C5-O6-C7 -82°; C5-O6-C7-C8 5°; C7-C8-C9-C10 -157° | 2.75
3: C1-C2-C3-O4 179°; C1-C2-C5-O6 -2°; C2-C5-O6-C7 -81°; C5-O6-C7-C8 5°; C7-C8-C9-C10 -22° | 3.50
4: C1-C2-C3-O4 180°; C1-C2-C5-O6 3°; C2-C5-O6-C7 79°; C5-O6-C7-C8 -169°; C7-C8-C9-C10 -16° | 6.30
5: C1-C2-C3-O4 179°; C1-C2-C5-O6 0°; C2-C5-O6-C7 -177°; C5-O6-C7-C8 -158°; C7-C8-C9-C10 19° | 7.02

C=C(C=O)CO/C=C\c1ccc(N)cc1:

1: C1-C2-C3-O4 -180°; C1-C2-C5-O6 -4°; C2-C5-O6-C7 -80°; C5-O6-C7-C8 153°; C7-C8-C9-C10 -169° | 0.00
2: C1-C2-C3-O4 -180°; C1-C2-C5-O6 4°; C2-C5-O6-C7 80°; C5-O6-C7-C8 -156°; C7-C8-C9-C10 -8° | 0.00
3: C1-C2-C3-O4 180°; C1-C2-C5-O6 4°; C2-C5-O6-C7 -173°; C5-O6-C7-C8 -174°; C7-C8-C9-C10 -175° | 3.36

C1CCS[C@H]2[C@H](CC1)CCC[C@H]1COC[C@@H]12:

1: differs in other angles | 0.00
2: differs in other angles | 3.21
3: differs in other angles | 4.98
4: differs in other angles | 11.63
5: differs in other angles | 14.10

C1CCS[C@H]2[C@H](CC1)CCC[C@@H]1COC[C@H]12:

1: differs in other angles | 0.00
2: differs in other angles | 4.69
3: differs in other angles | 10.46
4: differs in other angles | 14.48
5: differs in other angles | 26.56